Relaxed molecules: computed positions (Å); atoms in the order of the SMILES, hydrogens last

CN(/C=C\c1ccccc1)C[SiH3]

Bonds of each atom but hydrogen, with their lengths:
C1: N2 1.46, H13 1.10, H14 1.08, H15 1.08
N2: C1 1.46, C3 1.39, C11 1.47
C3: N2 1.39, C4 1.35, H16 1.09
C4: C3 1.35, C5 1.47, H17 1.08
C5: C4 1.47, C6 1.39, C10 1.41
C6: C5 1.39, C7 1.39, H18 1.09
C7: C6 1.39, C8 1.39, H19 1.07
C8: C7 1.39, C9 1.39, H20 1.08
C9: C8 1.39, C10 1.38, H21 1.08
C10: C5 1.41, C9 1.38, H22 1.08
C11: N2 1.47, Si12 1.88, H23 1.10, H24 1.09
Si12: C11 1.88, H25 1.48, H26 1.48, H27 1.48

Double bond: C3=C4
Aromatic bonds: C5:C6, C5:C10, C6:C7, C7:C8, C8:C9, C9:C10

atom x y z
C1 1.73 -2.26 1.69
N2 0.86 -1.34 0.96
C3 -0.49 -1.67 1.07
C4 -1.56 -1.05 0.52
C5 -1.59 0.06 -0.44
C6 -2.68 0.93 -0.46
C7 -2.76 1.97 -1.38
C8 -1.74 2.15 -2.31
C9 -0.66 1.27 -2.32
C10 -0.58 0.24 -1.40
C11 1.23 0.06 1.19
Si12 2.76 0.60 0.25
H13 1.63 -2.13 2.78
H14 2.76 -2.08 1.41
H15 1.48 -3.28 1.43
H16 -0.69 -2.55 1.68
H17 -2.52 -1.45 0.81
H18 -3.48 0.79 0.26
H19 -3.60 2.64 -1.37
H20 -1.79 2.96 -3.03
H21 0.13 1.39 -3.05
H22 0.26 -0.44 -1.42
H23 1.36 0.24 2.27
H24 0.41 0.70 0.88
H25 2.60 0.32 -1.19
H26 3.97 -0.10 0.73
H27 2.96 2.05 0.46

N[C@@H]1C[C@@H]2CCC[C@H]1C2

Bonds of each atom but hydrogen, with their lengths:
N1: C2 1.47, H10 1.01, H11 1.01
C2: N1 1.47, C3 1.55, C8 1.54, H12 1.09
C3: C2 1.55, C4 1.54, H13 1.09, H14 1.09
C4: C3 1.54, C5 1.53, C9 1.53, H15 1.10
C5: C4 1.53, C6 1.54, H16 1.09, H17 1.09
C6: C5 1.54, C7 1.53, H18 1.09, H19 1.09
C7: C6 1.53, C8 1.53, H20 1.09, H21 1.09
C8: C2 1.54, C7 1.53, C9 1.53, H22 1.09
C9: C4 1.53, C8 1.53, H23 1.09, H24 1.10

atom x y z
N1 -0.34 1.37 1.88
C2 -0.29 -0.03 1.44
C3 1.13 -0.45 0.99
C4 0.94 -1.11 -0.39
C5 1.11 -0.10 -1.53
C6 0.25 1.15 -1.28
C7 -1.17 0.80 -0.83
C8 -1.19 -0.31 0.22
C9 -0.52 -1.56 -0.35
H10 0.27 1.49 2.68
H11 -1.27 1.60 2.20
H12 -0.61 -0.71 2.23
H13 1.79 0.42 0.94
H14 1.56 -1.15 1.70
H15 1.63 -1.95 -0.54
H16 0.82 -0.58 -2.47
H17 2.16 0.19 -1.62
H18 0.22 1.76 -2.18
H19 0.71 1.75 -0.50
H20 -1.76 0.46 -1.68
H21 -1.65 1.70 -0.44
H22 -2.22 -0.49 0.54
H23 -0.91 -1.84 -1.33
H24 -0.65 -2.41 0.33

C=C(C)C[C@@H](C#N)Oc1ccccc1

Bonds of each atom but hydrogen, with their lengths:
C1: C2 1.33, H15 1.08, H16 1.08
C2: C1 1.33, C3 1.50, C4 1.50
C3: C2 1.50, H17 1.09, H18 1.09, H19 1.09
C4: C2 1.50, C5 1.53, H20 1.09, H21 1.10
C5: C4 1.53, C6 1.48, O8 1.41, H22 1.10
C6: C5 1.48, N7 1.16
N7: C6 1.16
O8: C5 1.41, C9 1.37
C9: O8 1.37, C10 1.39, C14 1.40
C10: C9 1.39, C11 1.39, H23 1.08
C11: C10 1.39, C12 1.38, H24 1.09
C12: C11 1.38, C13 1.40, H25 1.07
C13: C12 1.40, C14 1.38, H26 1.08
C14: C9 1.40, C13 1.38, H27 1.08

Double bond: C1=C2
Triple bond: C6#N7
Aromatic bonds: C9:C10, C9:C14, C10:C11, C11:C12, C12:C13, C13:C14

atom x y z
C1 1.58 -3.23 -0.07
C2 0.46 -2.62 -0.45
C3 0.20 -2.26 -1.88
C4 -0.61 -2.28 0.54
C5 -1.00 -0.80 0.50
C6 -2.09 -0.54 1.46
N7 -2.95 -0.35 2.21
O8 0.15 -0.05 0.80
C9 0.14 1.29 0.50
C10 -0.97 1.99 0.05
C11 -0.84 3.35 -0.22
C12 0.36 4.01 -0.05
C13 1.47 3.29 0.41
C14 1.36 1.94 0.69
H15 2.34 -3.51 -0.78
H16 1.76 -3.47 0.97
H17 0.96 -2.67 -2.54
H18 0.19 -1.18 -2.02
H19 -0.77 -2.64 -2.21
H20 -1.51 -2.86 0.34
H21 -0.28 -2.52 1.56
H22 -1.37 -0.54 -0.50
H23 -1.93 1.52 -0.07
H24 -1.71 3.90 -0.57
H25 0.45 5.06 -0.26
H26 2.42 3.79 0.56
H27 2.20 1.36 1.04